Calculated positions (Å) and forces (eV/Å, ±0.009), distorted molecules. Atoms in the order of the SMILES, hydrogens last

## O=C(Cc1cccs1)[C@H](O)[N+](=O)[O-]

Energy above the relaxed shape: 6.407 eV

20
positions, forces
O -1.253 1.711 1.747 -6.348 8.506 4.679
C -0.519 0.985 1.374 6.971 -8.238 -7.779
C 0.705 1.266 0.389 2.498 -0.968 -0.489
C 0.492 0.445 -0.966 -5.690 10.930 3.888
C 1.046 -0.460 -1.564 7.287 -9.067 -0.489
C 0.738 -0.807 -2.860 -1.587 0.780 -1.863
C -0.238 0.072 -3.349 5.783 -1.333 7.325
S -0.523 1.271 -2.241 -0.910 0.750 1.942
C -1.076 -0.568 1.334 -0.699 11.530 13.728
O -2.174 -0.436 2.061 -1.415 -6.628 -3.282
N 0.171 -0.928 2.548 -2.997 -1.146 -1.355
O -0.066 -0.977 3.685 -3.478 1.710 4.953
O 1.163 -1.398 2.193 5.855 -1.690 -4.679
H 0.861 2.394 0.210 -0.597 -1.793 0.153
H 1.796 0.857 0.703 -2.702 0.855 0.029
H 1.810 -1.043 -0.961 -0.741 0.399 -0.933
H 1.229 -1.603 -3.388 -0.240 -0.185 -0.182
H -0.663 -0.002 -4.164 -4.078 -0.343 -7.949
H -0.739 -1.045 0.658 2.617 -7.255 -8.913
H -2.342 0.285 2.585 0.474 3.187 1.216

## CC(C)C[C@](N)(O)CN

Energy above the relaxed shape: 0.605 eV

25
positions, forces
C 1.281 1.461 2.273 -1.510 -0.781 -0.193
C 0.122 0.961 1.399 0.845 -2.308 0.433
C -0.887 0.157 2.243 1.051 -0.466 -0.276
C 0.707 0.098 0.239 0.285 1.083 0.672
C -0.210 -0.408 -0.827 -1.275 1.613 -1.055
N -1.116 0.735 -1.374 3.225 0.280 3.778
O -0.962 -1.444 -0.283 -0.590 -0.703 -0.450
C 0.562 -0.937 -2.024 -1.106 2.686 -1.879
N -0.382 -1.538 -3.027 1.068 -0.801 2.343
H 1.764 0.616 2.713 0.561 -0.545 0.251
H 1.963 2.049 1.731 0.967 0.661 -0.733
H 0.886 2.047 3.072 -0.266 0.540 0.647
H -0.351 1.781 0.960 -0.872 1.469 -0.655
H -0.385 -0.747 2.676 -0.471 0.702 -0.381
H -1.255 0.759 3.046 -0.225 0.373 0.613
H -1.723 -0.164 1.640 -0.154 -0.216 -0.069
H 1.434 0.743 -0.233 0.368 0.186 -0.342
H 1.263 -0.742 0.646 -0.045 -0.219 0.141
H -1.728 0.322 -1.970 -2.313 -1.490 -2.138
H -1.655 1.028 -0.546 0.161 -0.062 -0.710
H -1.310 -1.891 -1.074 -0.095 -0.118 0.358
H 1.222 -1.643 -1.670 1.439 -1.778 0.553
H 1.149 -0.074 -2.480 -0.628 -1.047 0.579
H 0.106 -2.268 -3.506 0.057 -0.373 -0.264
H -0.630 -0.874 -3.693 -0.476 1.312 -1.223

## C[C@H](CC#N)N=O

Energy above the relaxed shape: 2.408 eV

13
positions, forces
C 0.624 1.054 0.846 -0.955 4.683 -2.879
C -0.368 0.056 0.545 -1.956 -4.128 -0.952
C -0.129 -0.765 -0.771 -1.005 3.825 4.008
C 1.053 -1.379 -0.676 9.283 -3.918 -0.719
N 2.135 -1.887 -0.750 -3.704 1.651 0.595
N -1.827 0.511 0.698 0.277 0.704 0.816
O -2.598 0.381 -0.218 1.212 -0.419 -0.052
H 0.294 1.648 1.803 1.381 -0.907 -2.025
H 0.576 1.736 -0.286 -0.061 -0.810 3.509
H 1.619 0.708 0.645 0.573 -0.356 1.202
H -0.266 -0.769 1.292 -0.636 0.638 0.089
H -0.759 -1.504 -0.864 -4.213 -3.713 -0.061
H -0.214 -0.268 -1.624 -0.194 2.753 -3.531